Calculated geometry of NCC[C@@H](N)[SiH3], C3H12N2Si (gas phase, Å, at the energy minimum)

18
NCC[C@@H](N)[SiH3] C3H12N2Si
C -0.50 0.34 -1.10
H 2.04 -1.72 -0.61
C -0.73 0.73 0.36
N -1.78 -0.14 0.92
H 2.15 -0.33 -1.47
H 1.15 -0.71 1.94
H -1.90 0.03 1.91
H -2.67 0.07 0.48
Si 0.77 0.65 1.52
H 0.27 1.32 2.75
C 0.22 -0.99 -1.25
H -1.46 0.30 -1.61
H -0.27 -1.73 -0.61
H 1.91 1.45 1.04
H 0.09 1.12 -1.59
H -1.03 1.79 0.37
H 0.15 -1.34 -2.28
N 1.60 -0.82 -0.78

Rotational constants (GHz): 3.199, 2.418, 1.647